# Bond dissociation enthalpies of O=C(CC1CC1)C(O)[N+](=O)[O-] (calculated, isolated molecules, 298.15 K, ±0.5 kcal/mol)

bond: radicals formed | bond dissociation enthalpy (kcal/mol)
- C-N: O=C([CH]O)CC1CC1 + O=[N+][O-] | 42.3
- C-C: O=[C]CC1CC1 + O=[N+]([O-])[CH]O | 70.5
- C-H: O=C([CH]C1CC1)C(O)[N+](=O)[O-] + hydrogen atom ([H]) | 86.0
- C-H: O=C(CC1CC1)[C](O)[N+](=O)[O-] + hydrogen atom ([H]) | 86.6
- C-C: O=[C]C(O)[N+](=O)[O-] + [CH2]C1CC1 | 87.2
- C-C: [CH2]C(=O)C(O)[N+](=O)[O-] + [CH]1CC1 | 92.7
- C-O: O=C([CH][N+](=O)[O-])CC1CC1 + hydroxyl radical ([OH]) | 95.9
- O-H: [O]C(C(=O)CC1CC1)[N+](=O)[O-] + hydrogen atom ([H]) | 106.2
- C-H: O=C(C[C]1CC1)C(O)[N+](=O)[O-] + hydrogen atom ([H]) | 106.9
- C-H: O=C(CC1[CH]C1)C(O)[N+](=O)[O-] + hydrogen atom ([H]) | 109.4